## Reaction enthalpies from bond strengths (computed, gas phase, 298.15 K, bond dissociation enthalpies in kcal/mol, ±0.5 kcal/mol)

O=C1CCC(c2ccccc2)CC1 + Br (hydrogen bromide) → Brc1ccccc1 (bromobenzene) + O=C1CCCCC1 (cyclohexanone); broken C-C in O=C1CCC(c2ccccc2)CC1 102.0, Br-H in Br (hydrogen bromide) 87.2; formed C-Br in Brc1ccccc1 (bromobenzene) 82.1, C-H in O=C1CCCCC1 (cyclohexanone) 99.5; ΔH 189.2 - 181.6 = 7.6 kcal/mol

COC(=O)CC(=C=O)P(C)C + CCl (chloromethane) → C (methane) + COC(=O)C(Cl)C(=C=O)P(C)C; broken H-C in COC(=O)CC(=C=O)P(C)C 79.5, C-Cl in CCl (chloromethane) 83.6; formed H-C in C (methane) 104.7, C-Cl in COC(=O)C(Cl)C(=C=O)P(C)C 59.4; ΔH 163.1 - 164.1 = -1.0 kcal/mol

CC(=O)Oc1ccccc1Cl + C (methane) → CCC(=O)Oc1ccccc1Cl + [H][H] (hydrogen); broken C-H in CC(=O)Oc1ccccc1Cl 98.8, C-H in C (methane) 104.7; formed C-C in CCC(=O)Oc1ccccc1Cl 87.0, H-H in [H][H] (hydrogen) 104.1; ΔH 203.5 - 191.1 = 12.4 kcal/mol

O=C(O)C(O)(O)CC(F)F + [H][H] (hydrogen) → O (water) + O=C(O)C(O)CC(F)F; broken O-C in O=C(O)C(O)(O)CC(F)F 84.9, H-H in [H][H] (hydrogen) 104.1; formed O-H in O (water) 118.6, C-H in O=C(O)C(O)CC(F)F 83.3; ΔH 189.0 - 201.9 = -12.9 kcal/mol

NC=CC=O + ClCl (chlorine) → NC=CCl + O=CCl; broken C-C in NC=CC=O 107.2, Cl-Cl in ClCl (chlorine) 57.8; formed C-Cl in NC=CCl 98.3, C-Cl in O=CCl 82.9; ΔH 165.0 - 181.2 = -16.2 kcal/mol